Bond lengths and angles (calculated, isolated molecules, atoms numbered as in the SMILES, hydrogens last)

CS[C@H]1Nc2ccnc(N)c2CC[C@@H]1NC(C)=O

| bond | length (Å) |
| --- | --- |
| C1-S2 | 1.799 |
| S2-C3 | 1.822 |
| C3-N4 | 1.464 |
| N4-C5 | 1.410 |
| C5:C6 | 1.398 |
| C6:C7 | 1.380 |
| C7:N8 | 1.334 |
| N8:C9 | 1.334 |
| C9-N10 | 1.388 |
| C9:C11 | 1.409 |
| C11-C12 | 1.505 |
| C12-C13 | 1.527 |
| C13-C14 | 1.528 |
| C14-N15 | 1.450 |
| N15-C16 | 1.359 |
| C16-C17 | 1.509 |
| C16=O18 | 1.219 |
| C14-C3 | 1.527 |
| C11:C5 | 1.392 |

| angle | value (degrees) |
| --- | --- |
| C1-S2-C3 | 98.4 |
| S2-C3-N4 | 115.5 |
| S2-C3-C14 | 108.5 |
| N4-C3-C14 | 112.7 |
| C3-N4-C5 | 119.0 |
| N4-C5-C6 | 119.4 |
| N4-C5-C11 | 120.9 |
| C6-C5-C11 | 119.6 |
| C5-C6-C7 | 118.4 |
| C6-C7-N8 | 123.6 |
| C7-N8-C9 | 117.4 |
| N8-C9-N10 | 114.8 |
| N8-C9-C11 | 124.3 |
| N10-C9-C11 | 120.9 |

CS[C@H]1O[C@]2(C)C[C@@H](CO)CC[C@@H](CO)[C@H]2[C@H]1N

| bond | length (Å) |
| --- | --- |
| C1-S2 | 1.801 |
| S2-C3 | 1.811 |
| C3-O4 | 1.422 |
| O4-C5 | 1.452 |
| C5-C6 | 1.528 |
| C5-C7 | 1.531 |
| C7-C8 | 1.528 |
| C8-C9 | 1.527 |
| C9-O10 | 1.419 |
| C8-C11 | 1.535 |
| C11-C12 | 1.530 |
| C12-C13 | 1.536 |
| C13-C14 | 1.523 |
| C14-O15 | 1.411 |
| C13-C16 | 1.534 |
| C16-C17 | 1.529 |
| C17-N18 | 1.462 |
| C17-C3 | 1.556 |
| C16-C5 | 1.534 |

| angle | value (degrees) |
| --- | --- |
| C1-S2-C3 | 97.5 |
| S2-C3-O4 | 113.4 |
| S2-C3-C17 | 111.5 |
| O4-C3-C17 | 107.8 |
| C3-O4-C5 | 109.3 |
| O4-C5-C6 | 107.6 |
| O4-C5-C7 | 107.8 |
| O4-C5-C16 | 99.5 |
| C6-C5-C7 | 108.4 |
| C6-C5-C16 | 118.5 |
| C7-C5-C16 | 114.0 |
| C5-C7-C8 | 118.3 |
| C7-C8-C9 | 107.9 |
| C7-C8-C11 | 112.9 |

CS[C@H]1OC[C@@H](C(C)(C)C)[C@H](C#Cc2ncsc2/C=N/O)O1

| bond | length (Å) |
| --- | --- |
| C1-S2 | 1.802 |
| S2-C3 | 1.816 |
| C3-O4 | 1.396 |
| O4-C5 | 1.428 |
| C5-C6 | 1.532 |
| C6-C7 | 1.547 |
| C7-C8 | 1.530 |
| C7-C9 | 1.530 |
| C7-C10 | 1.530 |
| C6-C11 | 1.547 |
| C11-C12 | 1.457 |
| C12#C13 | 1.208 |
| C13-C14 | 1.422 |
| C14:N15 | 1.379 |
| N15:C16 | 1.299 |
| C16:S17 | 1.721 |
| S17:C18 | 1.716 |
| C18-C19 | 1.445 |
| C19=N20 | 1.280 |
| N20-O21 | 1.393 |
| C11-O22 | 1.434 |
| O22-C3 | 1.398 |
| C18:C14 | 1.379 |

| angle | value (degrees) |
| --- | --- |
| C1-S2-C3 | 97.1 |
| S2-C3-O4 | 104.7 |
| S2-C3-O22 | 113.9 |
| O4-C3-O22 | 112.0 |
| C3-O4-C5 | 111.4 |
| O4-C5-C6 | 110.1 |
| C5-C6-C7 | 113.9 |
| C5-C6-C11 | 105.7 |
| C7-C6-C11 | 113.6 |
| C6-C7-C8 | 110.2 |
| C6-C7-C9 | 108.5 |
| C6-C7-C10 | 112.1 |
| C8-C7-C9 | 107.8 |
| C8-C7-C10 | 109.0 |

CS[C@H]1OC[C@@H](C(C)(C)C)[C@@H](C#Cc2ncsc2/C=N/O)O1

| bond | length (Å) |
| --- | --- |
| C1-S2 | 1.804 |
| S2-C3 | 1.836 |
| C3-O4 | 1.392 |
| O4-C5 | 1.426 |
| C5-C6 | 1.520 |
| C6-C7 | 1.548 |
| C7-C8 | 1.531 |
| C7-C9 | 1.531 |
| C7-C10 | 1.529 |
| C6-C11 | 1.538 |
| C11-C12 | 1.469 |
| C12#C13 | 1.208 |
| C13-C14 | 1.422 |
| C14:N15 | 1.377 |
| N15:C16 | 1.299 |
| C16:S17 | 1.722 |
| S17:C18 | 1.716 |
| C18-C19 | 1.444 |
| C19=N20 | 1.280 |
| N20-O21 | 1.394 |
| C11-O22 | 1.430 |
| O22-C3 | 1.398 |
| C18:C14 | 1.379 |

| angle | value (degrees) |
| --- | --- |
| C1-S2-C3 | 95.6 |
| S2-C3-O4 | 112.6 |
| S2-C3-O22 | 111.4 |
| O4-C3-O22 | 113.3 |
| C3-O4-C5 | 112.4 |
| O4-C5-C6 | 109.1 |
| C5-C6-C7 | 114.5 |
| C5-C6-C11 | 107.4 |
| C7-C6-C11 | 116.8 |
| C6-C7-C8 | 113.3 |
| C6-C7-C9 | 107.8 |
| C6-C7-C10 | 110.1 |
| C8-C7-C9 | 108.1 |
| C8-C7-C10 | 109.4 |

CS[C@H]1OC[C@H](C)C[C@@]1(C(N)=O)[C@H](COc1cocc1N)C(C)=O

| bond | length (Å) |
| --- | --- |
| C1-S2 | 1.801 |
| S2-C3 | 1.798 |
| C3-O4 | 1.416 |
| O4-C5 | 1.422 |
| C5-C6 | 1.518 |
| C6-C7 | 1.521 |
| C6-C8 | 1.526 |
| C8-C9 | 1.547 |
| C9-C10 | 1.553 |
| C10-N11 | 1.349 |
| C10=O12 | 1.221 |
| C9-C13 | 1.560 |
| C13-C14 | 1.524 |
| C14-O15 | 1.427 |
| O15-C16 | 1.354 |
| C16:C17 | 1.359 |
| C17:O18 | 1.361 |
| O18:C19 | 1.368 |
| C19:C20 | 1.357 |
| C20-N21 | 1.398 |
| C13-C22 | 1.533 |
| C22-C23 | 1.505 |
| C22=O24 | 1.217 |
| C9-C3 | 1.548 |
| C20:C16 | 1.431 |

| angle | value (degrees) |
| --- | --- |
| C1-S2-C3 | 97.8 |
| S2-C3-O4 | 109.6 |
| S2-C3-C9 | 112.0 |
| O4-C3-C9 | 112.3 |
| C3-O4-C5 | 110.8 |
| O4-C5-C6 | 111.1 |
| C5-C6-C7 | 110.9 |
| C5-C6-C8 | 108.9 |
| C7-C6-C8 | 110.7 |
| C6-C8-C9 | 115.1 |
| C8-C9-C10 | 105.5 |
| C8-C9-C13 | 114.9 |
| C8-C9-C3 | 106.2 |
| C10-C9-C13 | 113.4 |